**Proton affinities, computed (isolated molecules, 298.15 K, from a machine-learned potential, ±1.9 kJ/mol)**

**NCN1C=CC=CC1**

ion formed	atom	proton affinity (kJ/mol)
NC[NH+]1C=CC=CC1	N	936
[NH3+]CN1C=CC=CC1	N	919

**O=C(O)C1(F)CCCC1**

ion formed	atom	proton affinity (kJ/mol)
OC(=[OH+])C1(F)CCCC1	O	813

**O=[N+]([O-])c1c[nH]cn1**

ion formed	atom	proton affinity (kJ/mol)
O=[N+]([O-])c1c[nH]c[nH+]1	N	875

**COC(=N)CNC(C)=O**

ion formed	atom	proton affinity (kJ/mol)
COC(=[NH2+])CNC(C)=O	N	963
COC(=N)CNC(C)=[OH+]	O	919

**CCCCCP(C)(C)=O**

ion formed	atom	proton affinity (kJ/mol)
CCCCCP(C)(C)=[OH+]	O	934

**CP(C)COCCN**

ion formed	atom	proton affinity (kJ/mol)
C[PH+](C)COCCN	P	958
CP(C)COCC[NH3+]	N	952

**O=C1CCCN1Cl**

ion formed	atom	proton affinity (kJ/mol)
[OH+]=C1CCCN1Cl	O	871

**CC(=O)NC1CCCN1**

ion formed	atom	proton affinity (kJ/mol)
CC(=O)NC1CCC[NH2+]1	N	966
CC(=[OH+])NC1CCCN1	O	954

**O=S(=O)(CF)NCBr**

ion formed	atom	proton affinity (kJ/mol)
O=S(=[OH+])(CF)NCBr	O	758

**CC1CCNCN1C**

ion formed	atom	proton affinity (kJ/mol)
CC1CCNC[NH+]1C	N	984
CC1CC[NH2+]CN1C	N	961

**CCN=CCBr**

ion formed	atom	proton affinity (kJ/mol)
CC[NH+]=CCBr	N	926